Bond lengths and angles, calculated (isolated molecules, atoms numbered as in the SMILES, hydrogens last):

**CC(=O)O/C=C(/c1ccco1)C1CC1**

{"bond": "C1-C2", "length_angstrom": 1.497}
{"bond": "C2=O3", "length_angstrom": 1.199}
{"bond": "C2-O4", "length_angstrom": 1.364}
{"bond": "O4-C5", "length_angstrom": 1.377}
{"bond": "C5=C6", "length_angstrom": 1.340}
{"bond": "C6-C7", "length_angstrom": 1.453}
{"bond": "C7:C8", "length_angstrom": 1.363}
{"bond": "C8:C9", "length_angstrom": 1.431}
{"bond": "C9:C10", "length_angstrom": 1.354}
{"bond": "C10:O11", "length_angstrom": 1.360}
{"bond": "C6-C12", "length_angstrom": 1.487}
{"bond": "C12-C13", "length_angstrom": 1.501}
{"bond": "C13-C14", "length_angstrom": 1.500}
{"bond": "O11:C7", "length_angstrom": 1.364}
{"bond": "C14-C12", "length_angstrom": 1.508}

{"angle": "C1-C2-O3", "value_degrees": 126.3}
{"angle": "C1-C2-O4", "value_degrees": 109.8}
{"angle": "O3-C2-O4", "value_degrees": 123.9}
{"angle": "C2-O4-C5", "value_degrees": 116.9}
{"angle": "O4-C5-C6", "value_degrees": 120.1}
{"angle": "C5-C6-C7", "value_degrees": 119.4}
{"angle": "C5-C6-C12", "value_degrees": 123.8}
{"angle": "C7-C6-C12", "value_degrees": 116.8}
{"angle": "C6-C7-C8", "value_degrees": 131.8}
{"angle": "C6-C7-O11", "value_degrees": 118.3}
{"angle": "C8-C7-O11", "value_degrees": 109.8}
{"angle": "C7-C8-C9", "value_degrees": 106.4}
{"angle": "C8-C9-C10", "value_degrees": 106.0}
{"angle": "C9-C10-O11", "value_degrees": 110.7}

**CC(=O)O/C=C(\c1ccco1)C1CC1**

{"bond": "C1-C2", "length_angstrom": 1.496}
{"bond": "C2=O3", "length_angstrom": 1.199}
{"bond": "C2-O4", "length_angstrom": 1.364}
{"bond": "O4-C5", "length_angstrom": 1.379}
{"bond": "C5=C6", "length_angstrom": 1.339}
{"bond": "C6-C7", "length_angstrom": 1.454}
{"bond": "C7:C8", "length_angstrom": 1.367}
{"bond": "C8:C9", "length_angstrom": 1.427}
{"bond": "C9:C10", "length_angstrom": 1.355}
{"bond": "C10:O11", "length_angstrom": 1.356}
{"bond": "C6-C12", "length_angstrom": 1.488}
{"bond": "C12-C13", "length_angstrom": 1.500}
{"bond": "C13-C14", "length_angstrom": 1.504}
{"bond": "O11:C7", "length_angstrom": 1.368}
{"bond": "C14-C12", "length_angstrom": 1.504}

{"angle": "C1-C2-O3", "value_degrees": 126.2}
{"angle": "C1-C2-O4", "value_degrees": 110.1}
{"angle": "O3-C2-O4", "value_degrees": 123.7}
{"angle": "C2-O4-C5", "value_degrees": 116.8}
{"angle": "O4-C5-C6", "value_degrees": 120.7}
{"angle": "C5-C6-C7", "value_degrees": 123.3}
{"angle": "C5-C6-C12", "value_degrees": 119.7}
{"angle": "C7-C6-C12", "value_degrees": 117.0}
{"angle": "C6-C7-C8", "value_degrees": 135.2}
{"angle": "C6-C7-O11", "value_degrees": 115.4}
{"angle": "C8-C7-O11", "value_degrees": 109.4}
{"angle": "C7-C8-C9", "value_degrees": 106.6}
{"angle": "C8-C9-C10", "value_degrees": 106.1}
{"angle": "C9-C10-O11", "value_degrees": 110.6}

**O/N=C/[C@@H]1CCCC[C@H]1[C@H](F)c1c(NO)nsc1NO**

{"bond": "O1-N2", "length_angstrom": 1.401}
{"bond": "N2=C3", "length_angstrom": 1.272}
{"bond": "C3-C4", "length_angstrom": 1.498}
{"bond": "C4-C5", "length_angstrom": 1.540}
{"bond": "C5-C6", "length_angstrom": 1.521}
{"bond": "C6-C7", "length_angstrom": 1.522}
{"bond": "C7-C8", "length_angstrom": 1.523}
{"bond": "C8-C9", "length_angstrom": 1.531}
{"bond": "C9-C10", "length_angstrom": 1.529}
{"bond": "C10-F11", "length_angstrom": 1.407}
{"bond": "C10-C12", "length_angstrom": 1.499}
{"bond": "C12:C13", "length_angstrom": 1.428}
{"bond": "C13-N14", "length_angstrom": 1.406}
{"bond": "N14-O15", "length_angstrom": 1.431}
{"bond": "C13:N16", "length_angstrom": 1.311}
{"bond": "N16:S17", "length_angstrom": 1.653}
{"bond": "S17:C18", "length_angstrom": 1.717}
{"bond": "C18-N19", "length_angstrom": 1.393}
{"bond": "N19-O20", "length_angstrom": 1.423}
{"bond": "C9-C4", "length_angstrom": 1.532}
{"bond": "C18:C12", "length_angstrom": 1.373}

{"angle": "O1-N2-C3", "value_degrees": 111.1}
{"angle": "N2-C3-C4", "value_degrees": 122.2}
{"angle": "C3-C4-C5", "value_degrees": 106.9}
{"angle": "C3-C4-C9", "value_degrees": 115.1}
{"angle": "C5-C4-C9", "value_degrees": 111.2}
{"angle": "C4-C5-C6", "value_degrees": 112.2}
{"angle": "C5-C6-C7", "value_degrees": 110.3}
{"angle": "C6-C7-C8", "value_degrees": 110.5}
{"angle": "C7-C8-C9", "value_degrees": 112.1}
{"angle": "C8-C9-C10", "value_degrees": 110.4}
{"angle": "C8-C9-C4", "value_degrees": 110.7}
{"angle": "C10-C9-C4", "value_degrees": 112.0}
{"angle": "C9-C10-F11", "value_degrees": 108.0}
{"angle": "C9-C10-C12", "value_degrees": 112.6}

**Cc1ccc(C[P@@H]CN)cc1**

{"bond": "C1-C2", "length_angstrom": 1.503}
{"bond": "C2:C3", "length_angstrom": 1.393}
{"bond": "C3:C4", "length_angstrom": 1.391}
{"bond": "C4:C5", "length_angstrom": 1.395}
{"bond": "C5-C6", "length_angstrom": 1.497}
{"bond": "C6-P7", "length_angstrom": 1.858}
{"bond": "P7-C8", "length_angstrom": 1.848}
{"bond": "C8-N9", "length_angstrom": 1.464}
{"bond": "C5:C10", "length_angstrom": 1.395}
{"bond": "C10:C11", "length_angstrom": 1.389}
{"bond": "C11:C2", "length_angstrom": 1.395}

{"angle": "C1-C2-C3", "value_degrees": 121.1}
{"angle": "C1-C2-C11", "value_degrees": 120.9}
{"angle": "C3-C2-C11", "value_degrees": 117.9}
{"angle": "C2-C3-C4", "value_degrees": 121.1}
{"angle": "C3-C4-C5", "value_degrees": 120.8}
{"angle": "C4-C5-C6", "value_degrees": 120.9}
{"angle": "C4-C5-C10", "value_degrees": 118.1}
{"angle": "C6-C5-C10", "value_degrees": 121.0}
{"angle": "C5-C6-P7", "value_degrees": 115.9}
{"angle": "C6-P7-C8", "value_degrees": 101.0}
{"angle": "P7-C8-N9", "value_degrees": 108.2}
{"angle": "C5-C10-C11", "value_degrees": 120.9}
{"angle": "C10-C11-C2", "value_degrees": 121.1}

**Cc1c(COc2ccccc2)ncn1C(N)=O**

{"bond": "C1-C2", "length_angstrom": 1.486}
{"bond": "C2:C3", "length_angstrom": 1.366}
{"bond": "C3-C4", "length_angstrom": 1.494}
{"bond": "C4-O5", "length_angstrom": 1.424}
{"bond": "O5-C6", "length_angstrom": 1.364}
{"bond": "C6:C7", "length_angstrom": 1.392}
{"bond": "C7:C8", "length_angstrom": 1.395}
{"bond": "C8:C9", "length_angstrom": 1.387}
{"bond": "C9:C10", "length_angstrom": 1.394}
{"bond": "C10:C11", "length_angstrom": 1.385}
{"bond": "C3:N12", "length_angstrom": 1.386}
{"bond": "N12:C13", "length_angstrom": 1.300}
{"bond": "C13:N14", "length_angstrom": 1.378}
{"bond": "N14-C15", "length_angstrom": 1.413}
{"bond": "C15-N16", "length_angstrom": 1.365}
{"bond": "C15=O17", "length_angstrom": 1.205}
{"bond": "N14:C2", "length_angstrom": 1.393}
{"bond": "C11:C6", "length_angstrom": 1.396}

{"angle": "C1-C2-C3", "value_degrees": 130.6}
{"angle": "C1-C2-N14", "value_degrees": 124.7}
{"angle": "C3-C2-N14", "value_degrees": 104.7}
{"angle": "C2-C3-C4", "value_degrees": 127.9}
{"angle": "C2-C3-N12", "value_degrees": 111.2}
{"angle": "C4-C3-N12", "value_degrees": 120.9}
{"angle": "C3-C4-O5", "value_degrees": 113.5}
{"angle": "C4-O5-C6", "value_degrees": 117.8}
{"angle": "O5-C6-C7", "value_degrees": 124.6}
{"angle": "O5-C6-C11", "value_degrees": 115.2}
{"angle": "C7-C6-C11", "value_degrees": 120.2}
{"angle": "C6-C7-C8", "value_degrees": 119.1}
{"angle": "C7-C8-C9", "value_degrees": 121.2}
{"angle": "C8-C9-C10", "value_degrees": 119.2}

**C#Cc1cncc(C#C)c1**

{"bond": "C1#C2", "length_angstrom": 1.206}
{"bond": "C2-C3", "length_angstrom": 1.428}
{"bond": "C3:C4", "length_angstrom": 1.399}
{"bond": "C4:N5", "length_angstrom": 1.331}
{"bond": "N5:C6", "length_angstrom": 1.331}
{"bond": "C6:C7", "length_angstrom": 1.399}
{"bond": "C7-C8", "length_angstrom": 1.428}
{"bond": "C8#C9", "length_angstrom": 1.206}
{"bond": "C7:C10", "length_angstrom": 1.393}
{"bond": "C10:C3", "length_angstrom": 1.393}

{"angle": "C1-C2-C3", "value_degrees": 179.7}
{"angle": "C2-C3-C4", "value_degrees": 120.5}
{"angle": "C2-C3-C10", "value_degrees": 121.3}
{"angle": "C4-C3-C10", "value_degrees": 118.2}
{"angle": "C3-C4-N5", "value_degrees": 123.6}
{"angle": "C4-N5-C6", "value_degrees": 117.7}
{"angle": "N5-C6-C7", "value_degrees": 123.6}
{"angle": "C6-C7-C8", "value_degrees": 120.5}
{"angle": "C6-C7-C10", "value_degrees": 118.2}
{"angle": "C8-C7-C10", "value_degrees": 121.4}
{"angle": "C7-C8-C9", "value_degrees": 179.7}
{"angle": "C7-C10-C3", "value_degrees": 118.8}